**Electron affinities of radicals (computed, gas phase, 298.15 K, from a machine-learned potential, ±0.7 kcal/mol)**

| radical | anion | electron affinity (kcal/mol) |
| --- | --- | --- |
| NCC(Nc1ccc2c(c1)[N]CC(C=O)C2)C(F)(F)F | NCC(Nc1ccc2c(c1)[N-]CC(C=O)C2)C(F)(F)F | 45.0 |
| NCC(Nc1ccc2c(c1)NC[C](C=O)C2)C(F)(F)F | NCC(Nc1ccc2c(c1)NC[C-](C=O)C2)C(F)(F)F | 45.2 |
| NCC([N]c1ccc2c(c1)NCC(C=O)C2)C(F)(F)F | NCC([N-]c1ccc2c(c1)NCC(C=O)C2)C(F)(F)F | 53.0 |
| CC(C)(C)CNS(=O)(=O)c1cccc([S])c1 | CC(C)(C)CNS(=O)(=O)c1cccc([S-])c1 | 66.9 |
| CC(C)(C)C[N]S(=O)(=O)c1cccc(S)c1 | CC(C)(C)C[N-]S(=O)(=O)c1cccc(S)c1 | 75.3 |